Calculated bonds broken and formed (isolated molecules, 298.15 K, bond dissociation enthalpies in kcal/mol, ±0.5 kcal/mol)

COC(=S)CCF + S (hydrogen sulfide) → CS (methanethiol) + OC(=S)CCF; broken C-O in COC(=S)CCF 63.4, S-H in S (hydrogen sulfide) 90.9; formed C-S in CS (methanethiol) 74.4, O-H in OC(=S)CCF 84.8; ΔH 154.3 - 159.2 = -4.9 kcal/mol